## Geometry (computed, isolated molecules, Å, at the energy minimum)

### CC(=O)N[SiH2]OCP(C)C, C5H14NO2PSi

24
CC(=O)N[SiH2]OCP(C)C
H 0.9897 3.0152 2.5632
C -0.5102 -1.0946 -1.9002
H 1.1177 1.6189 3.6298
H -0.0931 1.4789 -0.0845
H 1.5452 -1.2210 0.7216
H -0.2433 1.7352 2.4948
H -1.7940 -1.0039 -3.6321
O -0.2981 -0.6344 1.4977
H 1.4624 -1.0217 2.4816
C -0.8424 -0.6065 -3.2845
H -2.4388 -0.8306 -1.2974
C 1.1312 -0.6101 1.5261
Si -1.2116 -1.6676 0.6435
O 0.6188 -1.4173 -1.5669
C 0.9833 1.6436 -0.1484
H -2.5427 -1.6718 1.2662
H -0.0473 -0.8940 -3.9637
N -1.5306 -1.1351 -0.9892
H -0.5986 -3.0013 0.5951
C 0.8172 1.9418 2.6335
H 1.3823 1.1028 -1.0055
H -0.9132 0.4814 -3.2654
P 1.8408 1.0854 1.3741
H 1.1755 2.7068 -0.2893

Rotational constants (GHz): 1.465, 0.621, 0.509

### N#CCC(=O)/N=C/B(O)O, C4H5BN2O3

15
N#CCC(=O)/N=C/B(O)O
H 1.0636 -1.5726 2.2933
N -0.2886 0.1694 0.5357
C -0.6237 -1.0752 1.0934
B -0.4052 1.9243 -1.1755
O -1.7400 -1.3901 1.4114
C 0.5824 -1.9577 1.3934
N 2.3046 -1.9681 -0.5750
O 0.3989 2.7444 -0.4626
H 0.6779 2.3217 0.3556
H -1.4109 -0.2064 -1.1494
H -0.6475 3.1637 -2.6431
H 0.2263 -2.9644 1.5941
C -0.7732 0.4937 -0.6047
O -0.9204 2.2844 -2.3718
C 1.5558 -1.9672 0.3053

Rotational constants (GHz): 1.974, 0.756, 0.627

### CNC#C[C@@]1(C(F)(F)F)CN[C@@H]1NC(=O)c1ccccc1O, C14H14F3N3O2

36
CNC#C[C@@]1(C(F)(F)F)CN[C@@H]1NC(=O)c1ccccc1O
H -3.4437 0.4716 1.0625
C -2.8103 1.8907 2.1020
C -1.3443 0.9572 0.3275
N -0.2326 1.1337 -0.4266
C 2.3734 -0.2228 -0.4271
C 1.0817 -2.0487 -1.4015
H 0.0656 1.2112 -3.4270
H 2.1462 -5.3055 -0.1965
H 2.3582 -5.2649 -1.9538
H -0.7885 -0.3020 -1.7643
H -0.2835 -4.7620 -0.7539
H -4.0234 2.7716 3.6164
H 2.7095 0.3401 -3.0069
H -2.2542 4.3286 4.3880
C -2.0567 3.6486 3.5713
O -3.8068 1.0653 1.7552
H 1.4510 -0.7436 -3.6627
N 0.6909 1.0288 -2.6544
O -2.1518 0.0584 0.0667
C 1.3594 -0.6289 -1.4817
C 0.7940 -3.2199 -1.3420
C -0.7997 3.6375 2.9624
F 3.5383 -0.8489 -0.6170
F 1.9572 -0.5058 0.8062
F 2.6308 1.0954 -0.4648
C 0.0904 0.2980 -1.5367
C -1.5586 1.8900 1.4571
C 1.6433 -5.4428 -1.1552
C -0.5639 2.7650 1.9178
C -3.0495 2.7863 3.1493
H 1.2846 -6.4654 -1.2325
H 0.4231 2.7488 1.4756
C 1.6963 -0.0336 -2.8751
H -0.0169 4.2964 3.3068
H 0.3809 1.9088 -0.2523
N 0.5100 -4.5374 -1.3328

Rotational constants (GHz): 0.452, 0.156, 0.138

### CNC#C[C@@]1(C(F)(F)F)CN[C@H]1NC(=O)c1ccccc1O, C14H14F3N3O2

36
CNC#C[C@@]1(C(F)(F)F)CN[C@H]1NC(=O)c1ccccc1O
C -2.5707 1.1559 3.2809
C -1.8128 -0.8513 2.1767
C 3.1447 -0.0317 -2.2004
F 2.4525 -2.8151 -2.4518
C -2.4439 1.5079 -0.9882
H -3.3461 1.6910 3.8110
C 1.7487 -0.6351 -1.8977
C 2.2885 -0.8260 -0.4266
C 0.6350 0.2879 -1.9723
H -3.7469 -0.6332 3.0466
H -1.1508 2.7761 3.3859
H -1.2896 -2.4573 1.3708
H 3.7815 -0.7314 -2.7406
H -2.9218 0.6122 -1.3885
O 0.2744 -2.1675 0.8175
C -1.3398 1.7713 3.0388
H -3.1664 2.3185 -0.9508
H -2.1026 1.3023 0.0237
F 0.3303 -2.4938 -2.2871
C -0.2836 1.0715 -1.9138
H -1.5588 2.3756 -2.6676
F 1.4129 -1.6938 -3.9694
C -0.3622 1.0764 2.3530
H 4.3172 -0.2878 -0.4481
C -2.8055 -0.1380 2.8583
N 3.4135 0.0488 -0.7480
H 0.5933 1.5543 2.1857
C 0.4166 -0.9722 1.0916
H 1.4505 0.7194 0.6281
H 3.1343 0.9320 -2.7010
N 1.4979 -0.2860 0.6373
H 2.5185 -1.8669 -0.2121
O -2.0979 -2.1046 1.8040
C -0.5790 -0.2326 1.8989
C 1.4703 -1.9208 -2.6508
N -1.3023 1.9442 -1.7942

Rotational constants (GHz): 0.486, 0.189, 0.180

### COC(=O)N1[C@@H]2[C@@H]([C@@H]3SCC[C@@H]31)[C@@H](B(O)O)CN[C@@H]2S(C)(=O)=O, C12H21BN2O6S2

44
COC(=O)N1[C@@H]2[C@@H]([C@@H]3SCC[C@@H]31)[C@@H](B(O)O)CN[C@@H]2S(C)(=O)=O
C -1.5115 0.1411 -0.0484
S -1.7415 -2.5549 -0.8717
C 1.9917 2.8704 -0.4390
H 0.9732 -1.8013 -3.1870
H -2.5534 -0.5087 -1.8430
S 0.4845 2.8107 0.4859
H -4.3200 -1.7252 1.5954
H -0.2534 -3.9182 -2.1629
C -2.3984 0.0332 1.1893
O -1.3325 -1.8275 2.6156
H 2.1125 3.9209 -0.6967
O 2.6032 -0.2449 -0.0276
H -1.5234 -2.6679 3.0396
N -0.5061 1.1338 2.3606
H -2.2374 2.1391 1.6177
O 0.6536 3.6771 1.6237
C -0.0228 -1.8293 -2.7542
C 0.3849 1.1283 1.2334
H 1.8992 2.2681 -1.3378
H 4.3792 0.5244 -0.7872
H 2.8143 2.5403 0.1887
C -1.9450 1.1967 2.0960
H -0.2290 1.8544 3.0127
C 1.9238 -0.2627 -1.1984
H 4.3122 -1.2392 -0.6637
C -0.1768 -2.9294 -1.7179
O -3.5819 -2.0906 2.0814
H -1.6326 1.1540 -0.4416
O -0.5987 3.0663 -0.4282
N 0.5899 -0.1396 -0.9956
H -3.4237 0.2701 0.8813
H 4.4269 -0.2552 0.8210
H -0.4947 0.2938 -2.7586
H 0.6457 -2.9271 -1.0028
O 2.4692 -0.3486 -2.2785
C -0.0421 -0.0161 0.3177
B -2.4275 -1.3620 1.9567
H 0.1057 -0.9262 0.9046
C -0.3750 -0.5271 -2.0503
H -2.4408 1.1489 3.0655
H 1.4008 0.9814 1.5965
C -1.6748 -0.7664 -1.2549
H -0.7512 -1.9770 -3.5530
C 4.0239 -0.3080 -0.1843

Rotational constants (GHz): 0.295, 0.238, 0.166